Computed positions (Å), displacements from the relaxed shape (Å), forces (kcal/mol/Å, ±0.2) and work on the way back, half of force times distance (kcal/mol), distorted molecules. Atoms in the order of the SMILES, hydrogens last

C=CCCC(=O)/C=C(/O)[SiH3]:

atom x y z dx dy dz Fx Fy Fz work
C1 1.514 2.680 -2.365 0.051 0.007 -0.059 -98.1 -71.3 118.5 6.2
C2 0.634 1.889 -1.596 0.027 -0.018 0.034 4.7 -4.8 -64.4 1.0
C3 -0.177 0.547 -2.144 -0.140 -0.130 0.048 212.2 40.6 -55.6 18.8
C4 0.438 -0.751 -1.488 0.070 -0.167 -0.053 -138.0 180.2 97.3 22.5
C5 -0.124 -0.664 -0.044 0.037 -0.016 -0.016 -92.1 55.7 11.6 2.2
O6 -1.068 0.142 0.358 -0.009 0.033 0.006 54.2 -37.2 -45.0 1.0
C7 0.264 -1.578 0.905 -0.122 0.060 0.022 106.9 -89.5 -5.0 9.3
C8 -0.172 -1.694 2.160 -0.017 -0.055 0.042 -24.6 37.2 -14.8 1.1
O9 0.289 -2.470 3.099 0.011 0.044 0.053 -4.3 -22.0 54.4 -0.9
Si10 -1.495 -0.520 2.568 0.039 -0.096 -0.024 -9.1 41.3 2.7 2.2
H11 1.894 3.546 -1.971 -0.016 -0.002 -0.114 22.1 43.1 18.6 1.3
H12 1.675 2.397 -3.295 -0.058 -0.050 0.034 24.1 -24.9 -95.6 1.7
H13 0.276 2.180 -0.639 -0.074 0.018 -0.030 5.0 8.9 18.2 0.4
H14 -1.131 0.790 -2.182 -0.009 0.012 -0.039 -103.7 4.8 10.5 -0.3
H15 0.237 0.569 -3.250 -0.005 0.002 -0.010 -25.4 -8.7 40.1 0.1
H16 1.389 -0.658 -1.397 -0.065 0.031 0.005 140.9 -2.5 -5.9 4.6
H17 -0.032 -1.452 -1.918 -0.023 0.025 0.027 -55.2 -138.4 -71.7 2.1
H18 1.138 -2.204 0.576 -0.035 0.109 0.001 -18.5 6.0 10.3 -0.7
H19 -0.253 -2.297 3.945 -0.032 0.062 0.088 25.7 -8.0 -42.6 2.5
H20 -1.693 -0.911 3.949 0.003 -0.014 -0.064 -1.5 -7.7 26.1 0.8
H21 -1.183 0.898 2.571 -0.052 -0.086 -0.144 7.7 8.1 8.8 1.2
H22 -2.750 -0.688 1.975 0.089 -0.017 0.010 -33.0 -10.8 -16.7 1.5

Sum of the work: 78.6 kcal/mol. Energy above the relaxed shape: 79.4 kcal/mol

O=C(Cc1ccccc1)OC[C@@H]1CO1:

atom x y z dx dy dz Fx Fy Fz work
O1 2.882 0.476 0.635 -0.004 -0.029 -0.049 -3.9 -11.6 1.9 -0.1
C2 1.734 0.767 0.819 -0.012 -0.092 0.006 7.1 49.5 -24.8 2.4
C3 0.879 0.478 1.965 0.042 -0.016 0.004 -71.5 -13.7 25.2 1.3
C4 -0.479 -0.389 1.423 -0.143 -0.072 -0.047 126.3 107.9 84.4 14.9
C5 -0.079 -1.556 1.038 0.049 0.041 0.083 -137.0 -123.8 -89.1 9.6
C6 -1.216 -2.404 0.411 -0.023 -0.068 -0.046 -8.8 129.1 69.7 5.9
C7 -2.557 -1.789 0.478 -0.077 0.018 0.007 137.5 -16.4 9.8 5.4
C8 -2.707 -0.499 1.005 -0.013 0.034 0.021 -66.9 -74.8 -23.1 1.1
C9 -1.715 0.136 1.564 -0.090 -0.072 0.086 29.1 116.1 11.1 5.0
O10 1.041 1.647 -0.007 -0.047 -0.004 0.058 23.5 -0.4 -21.1 1.2
C11 1.680 1.953 -1.290 -0.049 0.092 0.029 33.3 -101.8 14.3 5.3
C12 1.180 0.857 -2.318 -0.076 0.015 0.001 113.7 70.3 -9.2 3.8
C13 -0.051 0.294 -2.224 -0.023 0.135 -0.037 -64.9 -75.6 -7.7 4.2
O14 1.137 -0.473 -1.868 -0.067 0.030 -0.005 6.4 3.0 19.9 0.2
H15 0.544 1.392 2.528 0.062 -0.021 0.099 6.0 -12.8 -23.9 0.9
H16 1.420 -0.088 2.711 -0.013 -0.026 0.031 1.6 -11.0 -3.0 -0.1
H17 0.874 -1.877 0.936 -0.001 0.125 0.013 65.5 -19.1 -0.7 1.2
H18 -1.014 -3.339 0.033 0.003 -0.015 -0.022 3.5 -44.3 -19.7 -0.6
H19 -3.270 -2.390 0.089 0.038 -0.007 0.003 -61.5 -28.1 -24.2 1.1
H20 -3.685 -0.152 1.091 0.006 -0.037 0.090 -34.6 18.9 -3.3 0.6
H21 -1.807 1.265 1.798 -0.015 0.062 -0.072 1.5 -49.2 2.8 1.6
H22 1.463 2.907 -1.563 0.013 0.046 0.082 -30.2 60.7 -16.5 -0.5
H23 2.815 1.927 -1.240 0.007 0.127 -0.045 -32.0 -8.9 7.3 0.8
H24 1.652 0.890 -3.310 -0.026 -0.076 0.002 -2.6 12.7 8.7 0.4
H25 -0.441 -0.229 -3.087 0.079 -0.015 -0.012 -18.4 16.0 -0.7 0.8
H26 -0.632 0.462 -1.361 0.026 0.090 -0.028 -22.6 7.5 12.0 0.1

Sum of the work: 66.7 kcal/mol. Energy above the relaxed shape: 69.1 kcal/mol